**Enthalpies of isomers, calculated (gas phase, 298.15 K)**

C11H12N2O3 (±0.3 kcal/mol):

isomer: enthalpy above the lowest of these (kcal/mol)
NC(=O)CC(=O)O/N=C/Cc1ccccc1: 0.0
NC(=O)CC(=O)O/N=C\Cc1ccccc1: 1.4

C11H16N6 (±0.7 kcal/mol):

CNc1nc(CNc2ccccc2CN)n[nH]1: 0.0
CC(C)(C)c1cnc(CNc2nnc[nH]2)cn1: 5.1
C[C@H](c1ncn[nH]1)[C@@H]1CNCCc2c[nH]nc21: 5.5

C19H24NP (±0.3 kcal/mol):

CP(C)[C@H]1CCc2ccccc2[C@H]1NCc1ccccc1: 0.0
CP(C)[C@H]1CCc2ccccc2[C@@H]1NCc1ccccc1: 0.0

C6H8N2O2S (±0.2 kcal/mol):

OC[C@H]1c2nnsc2C[C@@H]1O: 0.0
OC[C@H]1c2nnsc2C[C@H]1O: 0.1

C12H16N2O3S2 (±0.3 kcal/mol):

O=S(=O)(N[C@H]1NC[C@@H]2CC[C@@H]2S1)c1ccccc1O: 0.0
O=S(=O)(N[C@H]1NC[C@H]2CC[C@H]2S1)c1ccccc1O: 1.6
O=S(=O)(N[C@H]1NC[C@H]2CC[C@@H]2S1)c1ccccc1O: 5.4
O=S(=O)(N[C@H]1NC[C@@H]2CC[C@H]2S1)c1ccccc1O: 6.2

C18H30FNO2S (±0.3 kcal/mol):

CO[C@H]1SC[C@H]2[C@H]1[C@@H](C(C)(C)C)[C@@H]2[C@@H](C)/C(=N\O)C1(F)CCC1: 0.0
CO[C@H]1SC[C@H]2[C@H]([C@H](C)/C(=N/O)C3(F)CCC3)[C@@H](C(C)(C)C)[C@@H]21: 3.7
CO[C@H]1SC[C@H]2[C@H]1[C@H](C(C)(C)C)[C@H]2[C@@H](C)/C(=N/O)C1(F)CCC1: 5.5
CO[C@H]1SC[C@H]2[C@H]1[C@H](C(C)(C)C)[C@H]2[C@H](C)/C(=N/O)C1(F)CCC1: 5.5